Electron affinities of radicals, calculated (gas phase, 298.15 K, from a machine-learned potential, ±0.5 kcal/mol)

radical: anion, electron affinity (kcal/mol)
CCN(C)C(=O)[CH]O: CCN(C)C(=O)[CH-]O, 25.0
CC(=O)CCC(O)C([NH])O: CC(=O)CCC(O)C([NH-])O, 43.3
COc1ccc(C2CCC2[CH]C(C)=O)cc1: COc1ccc(C2CCC2[CH-]C(C)=O)cc1, 45.2
CN(CC1CC1)C(=O)[CH]CF: CN(CC1CC1)C(=O)[CH-]CF, 46.5
[CH2]C(=O)CC1CCC1c1ccc(OC)cc1: [CH2-]C(=O)CC1CCC1c1ccc(OC)cc1, 48.3
CC1CCC([S])C(N(C)C)C1: CC1CCC([S-])C(N(C)C)C1, 49.4
CCN(C)C(=O)C[O]: CCN(C)C(=O)C[O-], 54.3
CC(=O)[CH]CC(O)C(N)O: CC(=O)[CH-]CC(O)C(N)O, 56.4
[CH2]C(=O)CCC(O)C(N)O: [CH2-]C(=O)CCC(O)C(N)O, 61.5
CC(=O)CCC([O])C(N)O: CC(=O)CCC([O-])C(N)O, 63.5
O=C([CH]CO)C(=O)Cc1ccccc1: O=C([CH-]CO)C(=O)Cc1ccccc1, 64.4
O=C([CH]c1ccccc1)C(=O)CCO: O=C([CH-]c1ccccc1)C(=O)CCO, 65.9
CC(=O)CCC(O)C(N)[O]: CC(=O)CCC(O)C(N)[O-], 66.7